Relaxed molecules, calculated positions (Å). Atoms in the order of the SMILES, hydrogens last

**N[C@@H](Cc1cccs1)C(F)(F)F**

atom x y z
N1 -1.15 -1.49 0.22
C2 -0.70 -0.50 1.17
C3 -0.44 0.83 0.46
C4 0.65 0.72 -0.55
C5 0.52 0.61 -1.91
C6 1.77 0.46 -2.57
C7 2.83 0.46 -1.71
S8 2.31 0.64 -0.09
C9 -1.77 -0.32 2.23
F10 -2.06 -1.50 2.81
F11 -1.34 0.49 3.21
F12 -2.90 0.18 1.75
H13 -1.19 -2.41 0.64
H14 -0.51 -1.52 -0.56
H15 0.21 -0.79 1.72
H16 -1.36 1.14 -0.04
H17 -0.20 1.59 1.21
H18 -0.43 0.64 -2.41
H19 1.88 0.37 -3.64
H20 3.88 0.37 -1.93

Bonds of each atom but hydrogen, with their lengths:
N1: C2 1.44, H13 1.01, H14 1.01
C2: N1 1.44, C3 1.53, C9 1.52, H15 1.10
C3: C2 1.53, C4 1.49, H16 1.09, H17 1.09
C4: C3 1.49, C5 1.37, S8 1.72
C5: C4 1.37, C6 1.42, H18 1.07
C6: C5 1.42, C7 1.36, H19 1.08
C7: C6 1.36, S8 1.71, H20 1.08
S8: C4 1.72, C7 1.71
C9: C2 1.52, F10 1.35, F11 1.34, F12 1.33
F10: C9 1.35
F11: C9 1.34
F12: C9 1.33

**CC(=O)C[C@@H]1C=CCC[C@@H]1B(O)O**

atom x y z
C1 -1.32 3.11 -1.19
C2 -0.40 1.97 -1.54
O3 -0.49 1.40 -2.61
C4 0.60 1.55 -0.50
C5 -0.01 0.52 0.48
C6 0.97 0.25 1.59
C7 1.03 -0.92 2.23
C8 0.14 -2.08 1.94
C9 -0.97 -1.72 0.95
C10 -0.48 -0.79 -0.17
B11 0.56 -1.48 -1.16
O12 0.91 -0.97 -2.37
O13 1.11 -2.69 -0.82
H14 -2.09 3.22 -1.94
H15 -1.77 2.93 -0.21
H16 -0.74 4.03 -1.11
H17 1.48 1.12 -0.99
H18 0.91 2.42 0.08
H19 -0.90 1.00 0.92
H20 1.64 1.05 1.87
H21 1.77 -1.04 3.02
H22 0.74 -2.90 1.54
H23 -0.30 -2.44 2.87
H24 -1.40 -2.63 0.53
H25 -1.77 -1.21 1.49
H26 -1.35 -0.55 -0.80
H27 0.45 -0.15 -2.60
H28 1.68 -3.01 -1.52

Bonds of each atom but hydrogen, with their lengths:
C1: C2 1.51, H14 1.08, H15 1.09, H16 1.09
C2: C1 1.51, O3 1.22, C4 1.50
O3: C2 1.22
C4: C2 1.50, C5 1.55, H17 1.10, H18 1.09
C5: C4 1.55, C6 1.51, C10 1.54, H19 1.10
C6: C5 1.51, C7 1.33, H20 1.08
C7: C6 1.33, C8 1.49, H21 1.09
C8: C7 1.49, C9 1.53, H22 1.09, H23 1.09
C9: C8 1.53, C10 1.54, H24 1.09, H25 1.09
C10: C5 1.54, C9 1.54, B11 1.59, H26 1.10
B11: C10 1.59, O12 1.36, O13 1.37
O12: B11 1.36, H27 0.97
O13: B11 1.37, H28 0.96

**Fc1ccc(/C=C\C[SiH3])cc1**

atom x y z
F1 2.71 -3.43 1.17
C2 1.79 -2.45 1.11
C3 0.69 -2.52 1.95
C4 -0.24 -1.50 1.89
C5 -0.10 -0.43 1.00
C6 -1.13 0.62 0.98
C7 -1.64 1.25 -0.09
C8 -1.30 1.04 -1.53
Si9 -0.31 2.47 -2.23
C10 1.04 -0.39 0.19
C11 1.99 -1.40 0.24
H12 0.59 -3.35 2.63
H13 -1.11 -1.53 2.54
H14 -1.55 0.88 1.95
H15 -2.40 2.00 0.10
H16 -0.74 0.11 -1.68
H17 -2.22 0.97 -2.11
H18 1.01 2.56 -1.58
H19 -0.11 2.30 -3.69
H20 -1.04 3.74 -2.00
H21 1.20 0.45 -0.46
H22 2.87 -1.38 -0.38

Bonds of each atom but hydrogen, with their lengths:
F1: C2 1.35
C2: F1 1.35, C3 1.39, C11 1.38
C3: C2 1.39, C4 1.38, H12 1.08
C4: C3 1.38, C5 1.40, H13 1.09
C5: C4 1.40, C6 1.47, C10 1.40
C6: C5 1.47, C7 1.34, H14 1.09
C7: C6 1.34, C8 1.49, H15 1.08
C8: C7 1.49, Si9 1.87, H16 1.10, H17 1.09
Si9: C8 1.87, H18 1.47, H19 1.48, H20 1.48
C10: C5 1.40, C11 1.39, H21 1.07
C11: C2 1.38, C10 1.39, H22 1.08